## Geometry and vibrations (computed, isolated molecules, Å, at the energy minimum)

### C1CC[C@@]23NCC[C@@H]2CNC[C@@H]3C1, C11H20N2

Frequencies (harmonic, cm-1): 98, 133, 155, 206, 235, 271, 309, 340, 369, 374, 412, 430, 474, 508, 541, 585, 616, 732, 758, 785, 813, 822, 836, 863, 889, 906, 922, 943, 961, 970, 994, 1007, 1032, 1042, 1055, 1078, 1099, 1111, 1114, 1147, 1158, 1181, 1186, 1194, 1207, 1222, 1248, 1256, 1270, 1295, 1308, 1311, 1318, 1324, 1351, 1358, 1367, 1375, 1376, 1391, 1396, 1402, 1430, 1462, 1482, 1484, 1488, 1491, 1502, 1504, 1505, 1516, 1526, 2912, 2914, 3011, 3015, 3022, 3027, 3041, 3049, 3057, 3065, 3069, 3072, 3074, 3078, 3079, 3088, 3092, 3111, 3528, 3535
Zero-point energy: 192.5 kcal/mol
Entropy at 298.15 K (vibrations below 60 cm^-1 counted as 60): 417.3 J/(mol K)
Rotational constants (GHz): 1.169, 0.842, 0.593

33
C1CC[C@@]23NCC[C@@H]2CNC[C@@H]3C1
H -1.196 0.962 1.065
C -1.296 -1.399 -1.806
C -0.717 1.050 -1.940
C -0.201 -1.591 -0.761
C 1.560 0.828 1.712
H 2.368 2.576 1.059
H 0.740 -1.869 -1.246
H 1.278 0.451 -1.478
H -0.469 -2.412 -0.092
H 0.738 1.253 2.314
C 0.400 0.812 -0.931
H -0.435 1.862 -2.615
N 1.978 1.736 0.655
C 1.102 -0.511 1.140
C 0.032 -0.309 0.047
H -1.418 -2.314 -2.388
H 0.424 -2.368 2.043
H -1.796 -1.685 1.951
H 0.016 2.520 0.346
C 0.855 2.070 -0.212
C -1.128 -0.828 2.038
C 0.340 -1.296 2.210
H -2.238 -1.211 -1.289
H -1.627 1.360 -1.420
H 2.397 0.660 2.389
H -1.474 -0.236 2.884
N -1.198 -0.017 0.808
H 1.181 2.808 -0.946
H 1.968 -1.050 0.751
H -0.104 -0.461 -3.333
C -0.989 -0.226 -2.733
H -1.813 -0.072 -3.431
H 0.722 -1.092 3.210

### C1CC[C@@]23NCC[C@@H]2CNC[C@H]3C1, C11H20N2

Frequencies (harmonic, cm-1): 84, 119, 168, 196, 229, 275, 289, 330, 351, 410, 434, 440, 470, 493, 564, 611, 625, 660, 761, 808, 835, 840, 857, 886, 900, 908, 925, 929, 948, 967, 994, 1011, 1028, 1044, 1057, 1078, 1100, 1109, 1120, 1135, 1161, 1164, 1176, 1187, 1226, 1241, 1247, 1264, 1279, 1292, 1304, 1321, 1324, 1333, 1344, 1355, 1367, 1371, 1376, 1381, 1393, 1394, 1422, 1478, 1487, 1489, 1492, 1495, 1506, 1508, 1517, 1522, 1527, 2960, 2962, 3019, 3021, 3023, 3027, 3029, 3048, 3059, 3059, 3066, 3068, 3073, 3074, 3076, 3082, 3096, 3115, 3487, 3546
Zero-point energy: 192.7 kcal/mol
Entropy at 298.15 K (vibrations below 60 cm^-1 counted as 60): 418.8 J/(mol K)
Rotational constants (GHz): 1.161, 0.846, 0.641

33
C1CC[C@@]23NCC[C@@H]2CNC[C@H]3C1
H -1.012 -1.850 -2.650
N -0.559 -1.266 -1.962
H 3.341 -0.576 -1.387
C -0.556 -1.917 -0.658
H -1.548 -1.900 -0.187
C 0.494 0.322 -0.044
H -0.596 1.871 -0.980
H 2.404 -2.150 0.736
C 0.476 -1.216 0.226
H -2.323 -0.078 -1.882
H -1.364 2.770 1.289
C -0.323 1.149 2.239
H 1.095 2.111 0.941
H -0.280 -2.963 -0.788
H 1.886 -2.390 -0.929
N 1.605 0.541 -0.992
H 1.277 0.203 -1.892
H -0.553 0.146 2.609
H 1.706 0.656 1.708
H -2.398 1.765 2.295
C -0.808 0.847 -0.661
H -2.227 -0.088 0.680
C -1.566 1.737 1.589
C 2.647 -0.396 -0.568
C 1.915 -1.669 -0.111
H -0.984 0.580 -2.818
H -2.825 1.347 -0.125
H 3.216 0.045 0.250
C -1.946 0.920 0.363
C 0.823 1.095 1.239
H 0.240 -1.420 1.272
H -0.024 1.740 3.106
C -1.231 0.034 -1.906